Bond strengths (computed, isolated molecules, 298.15 K, ±2 kJ/mol)

**CS(=O)CC(O)CCO**

bond	radicals formed	bond dissociation enthalpy (kJ/mol)
C-S	methyl radical, [CH3] + O=[S]CC(O)CCO	234.4
C-S	C[S]=O + [CH2]C(O)CCO	245.1
C-C	[CH2]S(C)=O + O[CH]CCO	372.0
C-O	CS(=O)C[CH]CCO + hydroxyl radical, [OH]	393.6
C-C	CS(=O)C[CH]O + [CH2]CO	359.6
C-C	[CH2]C(O)CS(C)=O + [CH2]O	375.9
C-O	[CH2]CC(O)CS(C)=O + hydroxyl radical, [OH]	401.8
C-H	[CH2]S(=O)CC(O)CCO + hydrogen atom, [H]	424.2
C-H	CS(=O)[CH]C(O)CCO + hydrogen atom, [H]	416.0
C-H	CS(=O)C[C](O)CCO + hydrogen atom, [H]	384.0
O-H	CS(=O)CC([O])CCO + hydrogen atom, [H]	449.9
C-H	CS(=O)CC(O)[CH]CO + hydrogen atom, [H]	421.8
C-H	CS(=O)CC(O)C[CH]O + hydrogen atom, [H]	388.0
O-H	CS(=O)CC(O)CC[O] + hydrogen atom, [H]	445.4

**CB(C)CCl**

bond	radicals formed	bond dissociation enthalpy (kJ/mol)
C-B	methyl radical, [CH3] + C[B]CCl	430.8
C-B	C[B]C + [CH2]Cl	422.3
C-Cl	[CH2]B(C)C + chlorine atom, [Cl]	326.7
C-H	[CH2]B(C)CCl + hydrogen atom, [H]	402.5
C-H	CB(C)[CH]Cl + hydrogen atom, [H]	369.7

**CON=CC=CC(C)C**

bond	radicals formed	bond dissociation enthalpy (kJ/mol)
C-O	methyl radical, [CH3] + CC(C)C=CC=N[O]	265.3
N-O	methoxy radical, C[O] + CC(C)C=CC=[N]	231.2
C-C	[CH]=NOC + [CH]=CC(C)C	470.3
C-C	[CH]=CC=NOC + isopropyl radical, C[CH]C	421.5
C-C	C[CH]C=CC=NOC + methyl radical, [CH3]	288.8
C-H	[CH2]ON=CC=CC(C)C + hydrogen atom, [H]	407.6
C-H	CON=[C]C=CC(C)C + hydrogen atom, [H]	440.7
C-H	CON=C[C]=CC(C)C + hydrogen atom, [H]	429.0
C-H	CON=CC=[C]C(C)C + hydrogen atom, [H]	456.4
C-H	CON=CC=C[C](C)C + hydrogen atom, [H]	323.2
C-H	[CH2]C(C)C=CC=NOC + hydrogen atom, [H]	426.8

**COCc1csc(C)c1**

bond	radicals formed	bond dissociation enthalpy (kJ/mol)
C-O	methyl radical, [CH3] + Cc1cc(C[O])cs1	351.5
C-O	methoxy radical, C[O] + [CH2]c1csc(C)c1	305.3
C-C	[CH2]OC + Cc1c[c]cs1	425.9
C-C	COCc1c[c]sc1 + methyl radical, [CH3]	452.5
C-H	[CH2]OCc1csc(C)c1 + hydrogen atom, [H]	403.4
C-H	CO[CH]c1csc(C)c1 + hydrogen atom, [H]	352.2
C-H	COCc1[c]sc(C)c1 + hydrogen atom, [H]	492.3
C-H	[CH2]c1cc(COC)cs1 + hydrogen atom, [H]	365.1
C-H	COCc1[c]c(C)sc1 + hydrogen atom, [H]	483.6

**CON1CCOC(N)C1**

bond	radicals formed	bond dissociation enthalpy (kJ/mol)
C-O	methyl radical, [CH3] + NC1CN([O])CCO1	229.4
N-O	methoxy radical, C[O] + NC1C[N]CCO1	230.5
C-N	CON1C[CH]OCC1 + amino radical, [NH2]	380.2
C-H	[CH2]ON1CCOC(N)C1 + hydrogen atom, [H]	404.5
C-H	CON1[CH]COC(N)C1 + hydrogen atom, [H]	402.3
C-H	CON1C[CH]OC(N)C1 + hydrogen atom, [H]	405.8
C-H	CON1CCO[C](N)C1 + hydrogen atom, [H]	399.6
N-H	CON1CCOC([NH])C1 + hydrogen atom, [H]	430.8
C-H	CON1[CH]C(N)OCC1 + hydrogen atom, [H]	401.4

**CCc1cnccc1N**

bond	radicals formed	bond dissociation enthalpy (kJ/mol)
C-C	methyl radical, [CH3] + [CH2]c1cnccc1N	324.1
C-C	ethyl radical, [CH2]C + Nc1[c]cncc1	432.4
C-N	CCc1[c]ccnc1 + amino radical, [NH2]	442.1
C-H	[CH2]Cc1cnccc1N + hydrogen atom, [H]	420.6
C-H	C[CH]c1cnccc1N + hydrogen atom, [H]	368.3
C-H	CCc1[c]nccc1N + hydrogen atom, [H]	446.6
C-H	CCc1cn[c]cc1N + hydrogen atom, [H]	449.4
C-H	CCc1cnc[c]c1N + hydrogen atom, [H]	474.6
N-H	CCc1cnccc1[NH] + hydrogen atom, [H]	394.9

**Cc1ccc(CN)nc1**

bond	radicals formed	bond dissociation enthalpy (kJ/mol)
C-C	methyl radical, [CH3] + NCc1cc[c]cn1	436.1
C-C	Cc1cc[c]nc1 + [CH2]N	386.3
C-N	[CH2]c1ccc(C)cn1 + amino radical, [NH2]	312.7
C-H	[CH2]c1ccc(CN)nc1 + hydrogen atom, [H]	376.7
C-H	Cc1[c]cc(CN)nc1 + hydrogen atom, [H]	466.8
C-H	Cc1c[c]c(CN)nc1 + hydrogen atom, [H]	471.0
C-H	Cc1ccc([CH]N)nc1 + hydrogen atom, [H]	322.1
N-H	Cc1ccc(C[NH])nc1 + hydrogen atom, [H]	417.0
C-H	Cc1[c]nc(CN)cc1 + hydrogen atom, [H]	446.0